Relaxed molecules: calculated positions (Å); atoms in the order of the SMILES, hydrogens last

CO/C(CC(C)=O)=N/Cc1ccc(C#N)cc1

Double bonds: C3=N8, C5=O7
Triple bond: C14#N15
Aromatic bonds: C10:C11, C10:C17, C11:C12, C12:C13, C13:C16, C16:C17

C3=N8 E: O2 and C9 on opposite sides

31
CO/C(CC(C)=O)=N/Cc1ccc(C#N)cc1
C 0.693 3.247 1.800
O -0.382 3.084 0.876
C -0.155 2.220 -0.133
C -1.371 2.095 -1.016
C -2.072 0.750 -0.871
C -2.311 0.254 0.527
O -2.408 0.125 -1.852
N 0.956 1.617 -0.234
C 1.134 0.637 -1.294
C 1.034 -0.763 -0.736
C 0.270 -1.731 -1.382
C 0.172 -3.018 -0.865
C 0.843 -3.340 0.313
C 0.740 -4.662 0.859
N 0.657 -5.730 1.303
C 1.614 -2.375 0.969
C 1.704 -1.097 0.443
H 0.938 2.297 2.269
H 1.577 3.625 1.291
H 0.335 3.960 2.534
H -1.115 2.231 -2.063
H -2.076 2.873 -0.722
H -3.008 -0.578 0.507
H -2.679 1.056 1.165
H -1.359 -0.085 0.944
H 0.422 0.742 -2.116
H 2.133 0.785 -1.708
H -0.274 -1.476 -2.281
H -0.429 -3.765 -1.363
H 2.131 -2.635 1.881
H 2.288 -0.342 0.951

O=C/N=C/C=C\CF

Double bonds: O1=C2, N3=C4, C5=C6

N3=C4 E: C2 and C5 on opposite sides
C5=C6 Z: C4 and C7 on the same side

14
O=C/N=C/C=C\CF
O 1.651 -0.023 -2.959
C 1.363 -1.104 -2.509
N 0.299 -1.340 -1.620
C 0.193 -0.519 -0.643
C -0.906 -0.636 0.300
C -1.131 0.203 1.322
C -0.338 1.415 1.673
F -0.142 1.436 3.046
H 1.885 -2.023 -2.801
H 0.932 0.271 -0.509
H -1.575 -1.467 0.128
H -1.985 0.026 1.963
H 0.641 1.443 1.199
H -0.886 2.321 1.410

CC(C)CC(=O)B(O)O

Double bond: C5=O6

20
CC(C)CC(=O)B(O)O
C -1.706 0.427 -0.840
C -0.638 0.736 0.202
C -1.175 1.689 1.260
C -0.131 -0.555 0.866
C 0.611 -1.413 -0.117
O 0.129 -2.442 -0.577
B 2.075 -1.014 -0.652
O 2.632 -1.814 -1.588
O 2.712 0.076 -0.162
H -1.340 -0.247 -1.614
H -2.566 -0.050 -0.368
H -2.050 1.342 -1.321
H 0.211 1.217 -0.293
H -2.005 1.230 1.800
H -1.540 2.610 0.804
H -0.403 1.950 1.984
H -0.972 -1.120 1.272
H 0.551 -0.289 1.677
H 2.021 -2.533 -1.783
H 3.583 0.197 -0.549

C/N=C(\C#N)Cc1ccc(F)cc1

Double bond: N2=C3
Triple bond: C4#N5
Aromatic bonds: C7:C8, C7:C13, C8:C9, C9:C10, C10:C12, C12:C13

N2=C3 Z: C1 and C4 on the same side

22
C/N=C(\C#N)Cc1ccc(F)cc1
C -3.498 -0.574 1.031
N -2.120 -0.488 1.472
C -1.192 -0.990 0.764
C -1.432 -1.668 -0.507
N -1.589 -2.229 -1.508
C 0.252 -0.895 1.179
C 1.029 0.001 0.247
C 1.767 -0.525 -0.810
C 2.456 0.308 -1.686
C 2.390 1.672 -1.483
F 3.057 2.485 -2.317
C 1.662 2.233 -0.447
C 0.979 1.385 0.414
H -3.895 0.438 0.966
H -3.632 -1.079 0.073
H -4.065 -1.096 1.800
H 0.688 -1.895 1.181
H 0.264 -0.507 2.195
H 1.805 -1.596 -0.956
H 3.032 -0.087 -2.508
H 1.641 3.306 -0.326
H 0.401 1.803 1.228